Reaction enthalpies from bond strengths (computed, gas phase, 298.15 K, bond dissociation enthalpies in kcal/mol, from a machine-learned potential, ±0.5 kcal/mol):

NC(Br)C(=O)OCF + N → NC(N)C(=O)OCF + Br: ΔH 3.5 kcal/mol
  broken: C-Br in NC(Br)C(=O)OCF 51.8, N-H in N 107.2
  formed: C-N in NC(N)C(=O)OCF 68.3, Br-H in Br 87.2

NC(C=O)C(=O)OCF + ClCl → O=CC(Cl)C(=O)OCF + NCl: ΔH 5.8 kcal/mol
  broken: C-N in NC(C=O)C(=O)OCF 77.9, Cl-Cl in ClCl 57.8
  formed: C-Cl in O=CC(Cl)C(=O)OCF 68.6, N-Cl in NCl 61.3

NC(C=O)C(=O)OCO + [H][H] → COC(=O)C(N)C=O + O: ΔH -13.7 kcal/mol
  broken: C-O in NC(C=O)C(=O)OCO 100.9, H-H in [H][H] 104.1
  formed: C-H in COC(=O)C(N)C=O 100.1, O-H in O 118.6